Relaxed molecules: computed positions (Å); atoms in no particular order

13
C3H6BrNOS
C 0.003 -0.612 1.760
H 1.240 0.941 2.200
N 0.253 0.726 2.190
Br 1.057 1.364 -2.800
O -1.285 0.615 -0.415
C -0.103 -0.124 -2.352
S 0.659 -1.084 0.102
H 0.461 -1.329 2.436
H -1.020 0.007 -2.914
C -0.401 -0.071 -0.871
H -1.067 -0.791 1.719
H 0.422 -1.029 -2.639
H -0.217 1.384 1.584

Bonds of each atom but hydrogen, with their lengths:
C1: N3 1.427, S7 1.844, H8 1.087, H11 1.086
N3: C1 1.427, H2 1.010, H13 1.010
Br4: C6 1.939
O5: C10 1.208
C6: Br4 1.939, H9 1.083, C10 1.512, H12 1.085
S7: C1 1.844, C10 1.760
C10: O5 1.208, C6 1.512, S7 1.760

Double bond: O5=C10

SMILES: NCSC(=O)CBr

Atoms in the order of the SMILES: N3, C1, S7, C10, O5, C6, Br4

---

21
C9H7FN2O2
N 1.442 2.886 1.700
H -0.411 1.233 2.634
C 0.394 0.675 -1.106
H -0.985 -3.288 -1.829
O 2.291 3.538 1.112
C 1.056 1.665 -0.397
H -1.594 -0.543 1.354
O 1.129 3.039 2.872
H -1.393 -0.930 -2.295
C -0.454 -2.522 -1.264
C -0.566 -0.125 -0.486
C -0.218 -3.029 0.098
F 0.762 -2.320 -1.881
C -1.250 -1.222 -1.254
C -0.202 1.063 1.591
C 0.745 1.838 0.942
H -2.230 -1.437 -0.827
C -0.855 0.076 0.864
N -0.089 -3.412 1.180
H 0.626 0.519 -2.150
H 1.801 2.294 -0.858

Bonds of each atom but hydrogen, with their lengths:
N1: O5 1.221, O8 1.223, C16 1.469
C3: C6 1.386, C11 1.395, H20 1.081
O5: N1 1.221
C6: C3 1.386, C16 1.385, H21 1.079
O8: N1 1.223
C10: H4 1.090, C12 1.472, F13 1.378, C14 1.524
C11: C3 1.395, C14 1.504, C18 1.395
C12: C10 1.472, N19 1.155
F13: C10 1.378
C14: H9 1.091, C10 1.524, C11 1.504, H17 1.090
C15: H2 1.077, C16 1.385, C18 1.389
C16: N1 1.469, C6 1.385, C15 1.385
C18: H7 1.081, C11 1.395, C15 1.389
N19: C12 1.155

Double bond: N1=O8
Triple bond: C12#N19
Aromatic bonds: C3:C6, C3:C11, C6:C16, C11:C18, C15:C16, C15:C18

SMILES: N#C[C@H](F)Cc1ccc([N+](=O)[O-])cc1

Atoms in the order of the SMILES: N19, C12, C10, F13, C14, C11, C18, C15, C16, N1, O8, O5, C6, C3

---

18
C5H8N2OSSi
H -3.611 -1.304 -1.765
H 0.062 -0.284 1.039
Si 2.058 -0.550 2.446
C -2.748 0.576 -1.026
H 2.980 -1.668 2.209
H 1.437 0.533 -2.056
N 0.918 0.374 -1.211
C -2.756 -0.691 -1.536
C -1.433 1.091 -0.871
C -0.471 0.202 -1.263
H 2.797 0.650 2.861
O 2.922 0.195 -0.163
H 1.081 -0.918 3.489
H -1.191 2.073 -0.494
S -1.176 -1.280 -1.816
H -3.644 1.124 -0.781
C 1.707 0.112 -0.111
N 1.067 -0.233 1.047

Bonds of each atom but hydrogen, with their lengths:
Si3: H5 1.468, H11 1.469, H13 1.476, N18 1.743
C4: C8 1.366, C9 1.421, H16 1.078
N7: H6 1.004, C10 1.401, C17 1.379
C8: H1 1.077, C4 1.366, S15 1.709
C9: C4 1.421, C10 1.367, H14 1.079
C10: N7 1.401, C9 1.367, S15 1.732
O12: C17 1.219
S15: C8 1.709, C10 1.732
C17: N7 1.379, O12 1.219, N18 1.367
N18: H2 1.006, Si3 1.743, C17 1.367

Double bond: O12=C17
Aromatic bonds: C4:C8, C4:C9, C8:S15, C9:C10, C10:S15

SMILES: O=C(N[SiH3])Nc1cccs1

Atoms in the order of the SMILES: O12, C17, N18, Si3, N7, C10, C9, C4, C8, S15

---

31
C14H14O2S
H -1.615 0.502 0.186
H 1.160 0.556 -3.068
C -3.176 4.226 -2.444
H 2.128 -2.737 -0.078
O -0.531 -1.179 1.173
C -0.131 0.374 -1.359
H 3.618 -1.371 4.850
H -2.927 4.602 -1.450
H -2.774 2.426 -0.759
C -0.351 2.055 -3.107
H -0.015 2.502 -4.031
C -1.466 2.595 -2.465
O -2.043 3.665 -3.076
S 2.985 -1.346 2.495
H 2.003 -3.396 5.283
C 0.461 -1.468 0.280
C 2.993 -1.867 4.127
C 0.297 0.965 -2.559
H 1.428 -1.115 -1.492
H 0.781 -4.127 3.060
H -3.493 5.051 -3.074
H -0.316 -1.607 2.009
C 0.621 -0.773 -0.855
C -1.250 0.929 -0.733
H -3.985 3.497 -2.363
C 2.147 -2.918 4.327
C 1.484 -3.309 3.128
C 1.318 -2.648 0.644
C -1.914 2.028 -1.276
H 0.719 -3.561 0.582
C 1.845 -2.553 2.045

Bonds of each atom but hydrogen, with their lengths:
C3: H8 1.092, O13 1.413, H21 1.085, H25 1.092
O5: C16 1.366, H22 0.963
C6: C18 1.404, C23 1.461, C24 1.397
C10: H11 1.080, C12 1.395, C18 1.381
C12: C10 1.395, O13 1.361, C29 1.391
O13: C3 1.413, C12 1.361
S14: C17 1.713, C31 1.720
C16: O5 1.366, C23 1.340, C28 1.503
C17: H7 1.077, S14 1.713, C26 1.364
C18: H2 1.082, C6 1.404, C10 1.381
C23: C6 1.461, C16 1.340, H19 1.084
C24: H1 1.077, C6 1.397, C29 1.394
C26: H15 1.078, C17 1.364, C27 1.425
C27: H20 1.081, C26 1.425, C31 1.369
C28: H4 1.089, C16 1.503, H30 1.094, C31 1.500
C29: H9 1.079, C12 1.391, C24 1.394
C31: S14 1.720, C27 1.369, C28 1.500

Double bond: C16=C23
Aromatic bonds: C6:C18, C6:C24, C10:C12, C10:C18, C12:C29, S14:C17, S14:C31, C17:C26, C24:C29, C26:C27, C27:C31

SMILES: COc1ccc(/C=C(\O)Cc2cccs2)cc1

Atoms in the order of the SMILES: C3, O13, C12, C10, C18, C6, C23, C16, O5, C28, C31, C27, C26, C17, S14, C24, C29

---

26
C7H13N3O3
H 2.875 2.105 -0.585
H -1.211 0.948 0.656
H 1.422 1.521 1.656
C -2.790 -0.840 -0.124
H 0.246 1.236 -1.901
N -2.157 -1.704 1.012
O -2.267 -2.910 0.949
H -3.067 -2.032 -1.693
H 1.358 -0.549 -0.595
N -0.994 0.794 -0.315
C 3.236 0.551 0.912
C 0.281 1.288 -0.815
C 2.873 1.016 -0.516
C -1.596 -0.258 -0.901
O -1.596 -1.079 1.903
C 1.443 0.489 -0.269
H 1.335 -0.239 1.880
H 3.891 1.187 1.503
H -4.251 -2.177 -0.527
H 3.635 -0.462 0.907
O -1.269 -0.750 -1.963
N -3.617 -1.548 -0.996
H 3.433 0.604 -1.352
H -3.312 -0.077 0.448
H 0.373 2.333 -0.520
C 1.728 0.554 1.249

Bonds of each atom but hydrogen, with their lengths:
C4: N6 1.561, C14 1.539, N22 1.395, H24 1.087
N6: C4 1.561, O7 1.213, O15 1.224
O7: N6 1.213
N10: H2 1.007, C12 1.456, C14 1.346
C11: C13 1.545, H18 1.088, H20 1.089, C26 1.545
C12: H5 1.088, N10 1.456, C16 1.512, H25 1.090
C13: H1 1.091, C11 1.545, C16 1.544, H23 1.087
C14: C4 1.539, N10 1.346, O21 1.215
O15: N6 1.224
C16: H9 1.091, C12 1.512, C13 1.544, C26 1.546
O21: C14 1.215
N22: C4 1.395, H8 1.011, H19 1.009
C26: H3 1.093, C11 1.545, C16 1.546, H17 1.087

Double bonds: N6=O15, C14=O21

SMILES: N[C@H](C(=O)NCC1CCC1)[N+](=O)[O-]

Atoms in the order of the SMILES: N22, C4, C14, O21, N10, C12, C16, C26, C11, C13, N6, O15, O7

---

32
C11H16O4S
H 0.608 -2.621 1.319
H -1.113 -0.965 -1.422
H 0.913 4.402 2.507
S -2.011 -1.871 0.548
C -0.726 -1.698 -0.714
H 3.063 3.866 1.402
C -3.295 -2.771 -0.255
H -3.660 -2.187 -1.095
H -1.095 1.648 -0.080
C 1.025 1.825 -0.394
C 1.525 -0.585 -0.977
H -4.075 -2.895 0.492
H 2.480 -0.494 -0.456
O -2.485 -0.553 0.864
O -1.472 -2.702 1.598
C -0.222 3.060 1.275
H -2.904 -3.731 -0.577
C 0.944 3.685 1.700
C 1.092 0.792 -1.488
H 3.132 2.227 -0.439
H 1.673 -1.271 -1.813
H 0.270 -0.473 0.766
C 2.189 2.458 0.043
H 0.201 -3.338 -0.865
O -0.510 -2.909 -1.365
H -1.165 3.284 1.752
C -0.181 2.137 0.234
H 0.123 0.726 -1.987
C 0.543 -1.204 0.001
H 1.808 1.113 -2.246
C 2.152 3.381 1.080
O 1.173 -2.333 0.591

Bonds of each atom but hydrogen, with their lengths:
S4: C5 1.809, C7 1.762, O14 1.436, O15 1.443
C5: H2 1.090, S4 1.809, O25 1.392, C29 1.538
C7: S4 1.762, H8 1.086, H12 1.087, H17 1.085
C10: C19 1.506, C23 1.395, C27 1.395
C11: H13 1.092, C19 1.531, H21 1.092, C29 1.518
O14: S4 1.436
O15: S4 1.443
C16: C18 1.390, H26 1.080, C27 1.392
C18: H3 1.080, C16 1.390, C31 1.391
C19: C10 1.506, C11 1.531, H28 1.092, H30 1.091
C23: C10 1.395, H20 1.084, C31 1.389
O25: C5 1.392, H24 0.969
C27: H9 1.083, C10 1.395, C16 1.392
C29: C5 1.538, C11 1.518, H22 1.093, O32 1.421
C31: H6 1.081, C18 1.391, C23 1.389
O32: H1 0.965, C29 1.421

Double bonds: S4=O14, S4=O15
Aromatic bonds: C10:C23, C10:C27, C16:C18, C16:C27, C18:C31, C23:C31

SMILES: CS(=O)(=O)[C@H](O)[C@@H](O)CCc1ccccc1

Atoms in the order of the SMILES: C7, S4, O15, O14, C5, O25, C29, O32, C11, C19, C10, C27, C16, C18, C31, C23

---

16
C6H7NO2
C -0.066 0.594 -0.787
O 0.590 -0.633 1.188
C 0.104 -0.934 2.421
H 0.742 -1.534 3.042
C -1.421 0.313 1.388
H 1.695 -0.102 -3.499
H 1.564 -0.799 -1.218
O 1.192 1.271 -1.011
C 0.957 -0.004 -1.634
C -1.122 -0.388 2.600
H 0.269 0.697 -3.388
N 0.799 -0.086 -3.033
H -0.915 1.065 -1.272
H -1.733 -0.467 3.481
H -2.305 0.877 1.155
C -0.351 0.131 0.571

Bonds of each atom but hydrogen, with their lengths:
C1: O8 1.446, C9 1.457, H13 1.085, C16 1.463
O2: C3 1.359, C16 1.360
C3: O2 1.359, H4 1.074, C10 1.354
C5: C10 1.432, H15 1.074, C16 1.358
O8: C1 1.446, C9 1.438
C9: C1 1.457, H7 1.083, O8 1.438, N12 1.410
C10: C3 1.354, C5 1.432, H14 1.075
N12: H6 1.010, C9 1.410, H11 1.010
C16: C1 1.463, O2 1.360, C5 1.358

Aromatic bonds: O2:C3, O2:C16, C3:C10, C5:C10, C5:C16

SMILES: N[C@H]1O[C@@H]1c1ccco1

Atoms in the order of the SMILES: N12, C9, O8, C1, C16, C5, C10, C3, O2

---

31
C14H16O
O 0.742 1.275 1.373
H -4.040 1.377 -0.740
H -1.329 -0.284 2.141
H 0.585 -1.653 -3.756
C -0.534 1.253 0.869
C -0.791 2.156 -0.159
H 2.935 -0.719 -2.242
H 1.687 -0.151 4.219
C 2.006 -1.249 -2.038
C -1.532 0.407 1.336
C 1.320 -1.086 1.725
H 0.793 0.051 -3.311
C 1.113 0.265 2.243
H 1.486 -1.816 2.509
H 1.494 -2.596 0.333
H 0.005 2.806 -0.495
H 1.278 0.285 -0.686
H -0.946 -0.413 -1.555
C 1.325 0.590 3.522
C 0.781 -0.970 -2.933
C -0.098 -1.084 -1.670
C -3.061 1.346 -0.287
C -2.053 2.200 -0.733
C 1.168 -0.787 -0.819
H -0.427 -2.113 -1.513
H -3.567 -0.206 1.104
H -2.249 2.899 -1.533
H 1.156 1.599 3.866
H 2.210 -2.319 -1.977
C 1.338 -1.528 0.458
C -2.793 0.459 0.747

Bonds of each atom but hydrogen, with their lengths:
O1: C5 1.372, C13 1.384
C5: O1 1.372, C6 1.392, C10 1.389
C6: C5 1.392, H16 1.081, C23 1.387
C9: H7 1.089, C20 1.543, C24 1.550, H29 1.091
C10: H3 1.080, C5 1.389, C31 1.393
C11: C13 1.462, H14 1.084, C30 1.342
C13: O1 1.384, C11 1.462, C19 1.337
C19: H8 1.080, C13 1.337, H28 1.079
C20: H4 1.087, C9 1.543, H12 1.089, C21 1.543
C21: H18 1.087, C20 1.543, C24 1.554, H25 1.092
C22: H2 1.079, C23 1.394, C31 1.388
C23: C6 1.387, C22 1.394, H27 1.080
C24: C9 1.550, H17 1.086, C21 1.554, C30 1.486
C30: C11 1.342, H15 1.087, C24 1.486
C31: C10 1.393, C22 1.388, H26 1.081

Double bonds: C11=C30, C13=C19
Aromatic bonds: C5:C6, C5:C10, C6:C23, C10:C31, C22:C23, C22:C31

SMILES: C=C(/C=C\C1CCC1)Oc1ccccc1

Atoms in the order of the SMILES: C19, C13, C11, C30, C24, C9, C20, C21, O1, C5, C10, C31, C22, C23, C6